## Reaction energies (computed, isolated molecules, 298.15 K, machine-learned potential, ±0.6 kcal/mol)

reaction	type	heat of reaction (kcal/mol)
C#Cc1ccc(C(F)(F)F)s1 + ClCl -> C#Cc1cc(Cl)c(C(F)(F)F)s1 + Cl	chlorination of the aromatic ring	-25.3
C#Cc1ccc(C(F)(F)F)s1 + [H][H] -> C=Cc1ccc(C(F)(F)F)s1	hydrogenation of the C#C bond to C=C	-42.9
C=COC(C=C)C=O + ClCl -> C=COC(Cl)(C=C)C=O + Cl	chlorination of a saturated carbon	-28.0
C=COC(C=C)C=O + NO -> C=COC(C=C)C=NO + O	oxime formation	-13.1
C[Si](C)(C)CS(=O)(=O)O + ClCl -> C[Si](C)(CCl)CS(=O)(=O)O + Cl	chlorination of a saturated carbon	-25.9
C[Si](C)(C)CS(=O)(=O)O + ClCl -> C[Si](C)(C)C(Cl)S(=O)(=O)O + Cl	chlorination of a saturated carbon	-24.2
CSNC(=S)Nc1cccs1 + O[N+](=O)[O-] -> CSNC(=S)Nc1ccc([N+](=O)[O-])s1 + O	nitration of the aromatic ring with nitric acid	-28.0
CSNC(=S)Nc1cccs1 + O[N+](=O)[O-] -> CSNC(=S)Nc1sccc1[N+](=O)[O-] + O	nitration of the aromatic ring with nitric acid	-34.1
CSc1cccc(NC(=O)C[N+](=O)[O-])c1 + ClCl -> CSc1cc(NC(=O)C[N+](=O)[O-])ccc1Cl + Cl	chlorination of the aromatic ring	-26.6
CSc1cccc(NC(=O)C[N+](=O)[O-])c1 + OO -> CS(=O)c1cccc(NC(=O)C[N+](=O)[O-])c1 + O	oxidation of the sulfur atom with hydrogen peroxide	-50.1
C=Cc1ccc2ccc([N+](=O)[O-])nc2c1 + C=CC=C -> O=[N+]([O-])c1ccc2ccc(C3CC=CCC3)cc2n1	Diels-Alder reaction with 1,3-butadiene	-37.7
C=Cc1ccc2ccc([N+](=O)[O-])nc2c1 + Br -> CC(Br)c1ccc2ccc([N+](=O)[O-])nc2c1	addition of hydrogen bromide to the C=C bond	-16.0
O=CC1CCCC(F)N1 + C -> C=O + CC1CCCC(F)N1	exchange of groups with methane	9.1
O=CC1CCCC(F)N1 + ClCl -> O=CC1CCCC(F)(Cl)N1 + Cl	chlorination of a saturated carbon	-30.9
CC(=O)Oc1coc(O)n1 + C -> CC + O=COc1coc(O)n1	exchange of groups with methane	10.5
CC(=O)Oc1coc(O)n1 + O -> CC(=O)O + Oc1coc(O)n1	hydrolysis of the C(=O)-O bond	-2.0